Deprotonation enthalpies (calculated, isolated molecules, 298.15 K, machine-learned potential, ±0.5 kcal/mol)

CS(=O)(=O)c1ccc(C2CC2)cn1:

ion formed,atom,deprotonation enthalpy (kcal/mol)
[CH2-]S(=O)(=O)c1ccc(C2CC2)cn1,C,365.7

Cc1cc2ccc(C(=O)O)cc2o1:

ion formed,atom,deprotonation enthalpy (kcal/mol)
Cc1cc2ccc(C(=O)[O-])cc2o1,O,340.7

CC(CC1CC1)C(=O)O:

ion formed,atom,deprotonation enthalpy (kcal/mol)
CC(CC1CC1)C(=O)[O-],O,344.2
C[C-](CC1CC1)C(=O)O,C,368.8

O=CC1CCC(F)C1:

ion formed,atom,deprotonation enthalpy (kcal/mol)
O=C[C-]1CCC(F)C1,C,361.7